Computed conformers (gas phase, atoms numbered as in the SMILES, hydrogens last, machine-learned potential, ±0.004 eV)

**O=C(Cn1cnnn1)OCN1CC[C@H]2[C@@H](CC1)S[C@H]2C(=O)O**

conformer,shape,relative energy (eV)
1,O1-C2-C3-N4 -140°; C2-C3-N4-C5 -95°; O1-C2-O9-C10 16°; C2-O9-C10-N11 101°; O9-C10-N11-C12 -70°,0.000
2,O1-C2-C3-N4 13°; C2-C3-N4-C5 -56°; O1-C2-O9-C10 1°; C2-O9-C10-N11 177°; O9-C10-N11-C12 -67°,0.099
3,O1-C2-C3-N4 174°; C2-C3-N4-C5 86°; O1-C2-O9-C10 -4°; C2-O9-C10-N11 -170°; O9-C10-N11-C12 66°,0.114
4,O1-C2-C3-N4 -15°; C2-C3-N4-C5 56°; O1-C2-O9-C10 0°; C2-O9-C10-N11 178°; O9-C10-N11-C12 67°,0.127
5,O1-C2-C3-N4 10°; C2-C3-N4-C5 -58°; O1-C2-O9-C10 0°; C2-O9-C10-N11 177°; O9-C10-N11-C12 67°,0.146

**O=C(Cn1cnnn1)OCN1CC[C@@H]2[C@H](C(=O)O)S[C@H]2CC1**

conformer,shape,relative energy (eV)
1,O1-C2-C3-N4 -149°; C2-C3-N4-C5 -96°; O1-C2-O9-C10 14°; C2-O9-C10-N11 102°; O9-C10-N11-C12 -69°,0.000
2,O1-C2-C3-N4 -149°; C2-C3-N4-C5 -96°; O1-C2-O9-C10 12°; C2-O9-C10-N11 105°; O9-C10-N11-C12 -74°,0.036
3,O1-C2-C3-N4 17°; C2-C3-N4-C5 -61°; O1-C2-O9-C10 0°; C2-O9-C10-N11 -104°; O9-C10-N11-C12 73°,0.057
4,O1-C2-C3-N4 -16°; C2-C3-N4-C5 54°; O1-C2-O9-C10 0°; C2-O9-C10-N11 179°; O9-C10-N11-C12 -65°,0.059
5,O1-C2-C3-N4 164°; C2-C3-N4-C5 91°; O1-C2-O9-C10 -8°; C2-O9-C10-N11 -151°; O9-C10-N11-C12 -65°,0.063

**FC(F)c1cc(/C=N\c2nc[nH]n2)cc2cncnc12**

conformer,shape,relative energy (eV)
1,F1-C2-C4-C5 -25°; C5-C6-C7-N8 -34°; C7-N8-C9-N10 -55°,0.000
2,F1-C2-C4-C5 94°; C5-C6-C7-N8 30°; C7-N8-C9-N10 56°,0.002
3,F1-C2-C4-C5 92°; C5-C6-C7-N8 29°; C7-N8-C9-N10 -119°,0.009
4,F1-C2-C4-C5 -96°; C5-C6-C7-N8 -145°; C7-N8-C9-N10 -114°,0.037
5,F1-C2-C4-C5 -19°; C5-C6-C7-N8 -143°; C7-N8-C9-N10 -114°,0.038

**CC(=O)Oc1nc(N(C)C)c[nH]1**

conformer,shape,relative energy (eV)
1,C1-C2-O4-C5 -179°; C2-O4-C5-N6 -180°; N6-C7-N8-C9 -172°; hydrogen bond N12-H···O3 2.04 Å,0.000
2,C1-C2-O4-C5 179°; C2-O4-C5-N6 178°; N6-C7-N8-C9 -173°; hydrogen bond N12-H···O3 2.04 Å,0.001
3,C1-C2-O4-C5 -173°; C2-O4-C5-N6 109°; N6-C7-N8-C9 -172°,0.108
4,C1-C2-O4-C5 173°; C2-O4-C5-N6 -90°; N6-C7-N8-C9 -173°,0.120

**NS(=O)(=O)[C@H]1CC[C@]23CN(C=O)CN[C@H]2NC[C@@H]13**

conformer,shape,relative energy (eV)
1,H19-N1-S2-O3 -3°; N1-S2-C5-C6 61°; C9-N10-C11-O12 5°,0.000
2,H19-N1-S2-O3 -9°; N1-S2-C5-C6 64°; C9-N10-C11-O12 -168°,0.013
3,H19-N1-S2-O3 -125°; N1-S2-C5-C6 174°; C9-N10-C11-O12 8°,0.071
4,H19-N1-S2-O3 -8°; N1-S2-C5-C6 64°; C9-N10-C11-O12 -175°,0.086
5,H19-N1-S2-O3 1°; N1-S2-C5-C6 175°; C9-N10-C11-O12 -172°,0.087